Calculated isomers (isolated molecules, 298.15 K, ±0.9 kJ/mol):

**C11H10Cl2O**

| isomer | relative enthalpy (kJ/mol) |
| --- | --- |
| C=C[C@H](Cl)O/C=C/c1ccc(Cl)cc1 | 2 |
| C=C[C@H](Cl)O/C=C\c1ccc(Cl)cc1 | 0 |

**C8H14FOP**

| isomer | relative enthalpy (kJ/mol) |
| --- | --- |
| C=CO[C@H](/C=C/P(C)C)CF | 0 |
| C=CO[C@H](/C=C\P(C)C)CF | 4 |